Enthalpies of isomers (computed, gas phase, 298.15 K):

**C13H23N3O4 (±0.9 kcal/mol)**

isomer: relative enthalpy (kcal/mol)
- NC(=O)CCO[C@]1(C(=O)O)C[C@H]2NCCCC[C@@H]2CN1: 0.0
- COC(=O)[C@H]1C[C@@H](N(C)C)[C@H](C(=O)CNC(C)=O)CN1: 15.0
- C=C[C@H](C)O[C@]12CCO[C@@]1(C(C)=O)NC[C@@H](NN)[C@H]2O: 70.7
- CNCC(=O)[C@]1(O[C@@H]2C[C@H]([N+](=O)[O-])C2)CCC[C@H]1NC: 117.1

**C10H15NO3 (±0.2 kcal/mol)**

- COc1ccc(C[C@H](O)[C@@H](N)O)cc1: 0.0
- COc1ccc(C[C@H](O)[C@H](N)O)cc1: 0.0

**C13H16O2 (±0.2 kcal/mol)**

- CC(=O)C/C=C\OCc1ccc(C)cc1: 0.0
- CC(=O)C/C=C/OCc1ccc(C)cc1: 0.1

**C11H10FNO (±0.2 kcal/mol)**

- C#CC/C(Cc1ccc(F)cc1)=N/O: 0.0
- C#CC/C(Cc1ccc(F)cc1)=N\O: 0.0

**C14H19F2N3O (±0.9 kcal/mol)**

- C[C@]1(C(F)(F)NC(=O)Nc2ccccc2)CC[C@@H](N)C1: 0.0
- CCO[C@H](C(N)(F)F)C(C)(C)c1ccc(N)cc1C#N: 29.1
- NN[C@H]1CCCC[C@H]1C(=O)Nc1cccc(C(F)F)c1: 32.5
- O=C(NC(F)(F)c1cccnn1)C1CCCCCCC1: 45.1
- CCCC(C)(C)c1cn(C(F)F)cc1Oc1c[nH]cn1: 46.1

**C17H15F3N2O2 (±0.3 kcal/mol)**

- CC(=O)c1cccc(CCc2ncccc2/C(=N\O)C(F)(F)F)c1: 0.0
- CC(=O)c1cccc(CCc2ncccc2/C(=N/O)C(F)(F)F)c1: 3.7

**C5H7F3O2 (±0.5 kcal/mol)**

- O=C(O)CCCC(F)(F)F: 0.0
- CCOC(=O)CC(F)(F)F: 12.2
- CCC(=O)OCC(F)(F)F: 12.9
- CC(=O)CCOC(F)(F)F: 20.7
- O=CC[C@H](O)CC(F)(F)F: 23.6
- O=CCCCOC(F)(F)F: 26.5
- O=C(CCF)OCC(F)F: 27.4
- COCC(=O)CC(F)(F)F: 36.5
- OCC/C=C/OC(F)(F)F: 39.8
- OCCO/C=C/C(F)(F)F: 44.9
- CCO/C=C/OC(F)(F)F: 48.0
- COC/C=C/OC(F)(F)F: 50.7

**C13H10N2 (±0.2 kcal/mol)**

- C=C(/C=C/CC#N)c1ccc(C#N)cc1: 0.0
- C=C(/C=C\CC#N)c1ccc(C#N)cc1: 2.2